Electron affinities of radicals, computed (isolated molecules, 298.15 K, from a machine-learned potential, ±2 kJ/mol):

radical	anion	electron affinity (kJ/mol)
CP(CNO)C1=NN=N[N]1	CP(CNO)c1nnn[n-]1	388.9